Computed reaction enthalpies from bond strengths (isolated molecules, 298.15 K, bond dissociation enthalpies in kJ/mol, ±2 kJ/mol)

C=CC1CC(OC(C)=O)CCC1=O + N (ammonia) -> C=CC1CC(N)CCC1=O + CC(=O)O (acetic acid): ΔH 7 kJ/mol
  broken: C-O in C=CC1CC(OC(C)=O)CCC1=O 378, N-H in N (ammonia) 449
  formed: C-N in C=CC1CC(N)CCC1=O 363, O-H in CC(=O)O (acetic acid) 457

CS(=O)(=O)CC(=O)CN + ClCl (chlorine) -> NCC(=O)Cl + CS(=O)(=O)CCl: ΔH -96 kJ/mol
  broken: C-C in CS(=O)(=O)CC(=O)CN 360, Cl-Cl in ClCl (chlorine) 242
  formed: C-Cl in NCC(=O)Cl 353, C-Cl in CS(=O)(=O)CCl 345